Computed geometry and vibrations (isolated molecules, Å, at the energy minimum)

CCC[C@]1(NC(=O)c2ncon2)C[C@H]([C@H](CC)CO)CCCN1, C16H28N4O3

51
CCC[C@]1(NC(=O)c2ncon2)C[C@H]([C@H](CC)CO)CCCN1 C16H28N4O3
C -0.787 1.158 -0.613
H -2.757 1.718 -1.190
C 0.269 -3.499 -1.559
H -2.700 1.191 1.785
C -2.181 1.687 -0.260
O 0.913 -3.675 -3.575
N 0.195 -4.843 -1.839
H -4.007 1.014 0.636
H 1.135 3.965 -1.447
H 1.676 -0.263 5.385
H 0.685 -2.188 2.373
H -2.555 -1.002 -0.296
H -0.255 -0.326 3.790
C 1.738 2.256 -3.401
H 1.053 2.869 -3.988
H -0.193 1.351 1.458
H 0.349 4.607 0.585
O -0.127 3.876 0.189
C 0.742 3.234 -0.737
C 0.767 -0.311 3.414
H 1.090 0.800 0.402
H -2.103 2.713 0.093
H 0.707 -5.720 -3.712
H 1.596 2.793 -0.212
N 0.123 -1.587 -0.147
C 0.597 -4.869 -3.063
C 0.839 -1.133 2.134
H -0.951 0.284 -1.250
H 2.305 1.633 -4.092
H 1.838 -1.052 1.698
C -2.652 -0.649 0.741
H 1.691 0.848 -1.781
C 0.021 0.702 0.610
C -2.937 0.850 0.776
C 0.974 1.393 -2.404
H -3.500 -1.181 1.171
C -0.180 -0.754 1.049
H 0.409 0.636 -2.952
C 1.725 -0.849 4.468
O -0.553 -3.618 0.657
H 1.486 -1.883 4.717
N -1.501 -1.004 1.569
C -0.006 2.152 -1.502
H 1.012 0.732 3.204
N 0.687 -2.760 -2.551
H 2.756 -0.826 4.111
H -0.738 2.651 -2.147
H 0.512 -1.147 -0.966
C -0.097 -2.911 -0.224
H -1.550 -1.987 1.804
H 2.445 2.923 -2.909

Vibrational wavenumbers, cm⁻¹: 22, 29, 33, 46, 56, 65, 71, 88, 94, 98, 112, 160, 172, 197, 209, 211, 224, 242, 244, 253, 268, 275, 281, 306, 316, 335, 363, 374, 405, 436, 472, 476, 504, 515, 523, 555, 612, 628, 640, 668, 742, 759, 774, 808, 813, 824, 834, 860, 886, 901, 910, 918, 922, 930, 942, 959, 980, 992, 1000, 1006, 1013, 1044, 1063, 1065, 1068, 1084, 1102, 1117, 1129, 1132, 1135, 1146, 1157, 1179, 1200, 1212, 1230, 1240, 1258, 1264, 1268, 1286, 1291, 1304, 1307, 1317, 1323, 1331, 1336, 1352, 1360, 1374, 1383, 1389, 1392, 1402, 1412, 1416, 1417, 1420, 1429, 1466, 1481, 1487, 1490, 1492, 1497, 1504, 1507, 1507, 1508, 1510, 1517, 1519, 1531, 1544, 1572, 1577, 1750, 2958, 2996, 3003, 3015, 3018, 3024, 3028, 3032, 3033, 3037, 3041, 3042, 3054, 3062, 3072, 3082, 3088, 3090, 3110, 3111, 3114, 3116, 3119, 3120, 3279, 3529, 3593, 3854
Zero-point energy: 279.9 kcal/mol
Entropy at 298.15 K (vibrations below 60 cm^-1 counted as 60): 687.2 J/(mol K)
Rotational constants (GHz): 0.276, 0.191, 0.144

CCC[C@]1(O)C[C@@]2(F)[C@H](Br)CCC[C@@H]2[C@H]1[C@H](N)SC, C14H25BrFNOS

44
CCC[C@]1(O)C[C@@]2(F)[C@H](Br)CCC[C@@H]2[C@H]1[C@H](N)SC C14H25BrFNOS
C -0.333 0.624 1.594
C -2.074 1.157 -0.199
H 2.919 -0.243 -0.700
C 1.123 0.249 1.362
H 0.128 -2.940 -1.089
H -0.400 1.702 1.726
C 3.372 -0.547 2.085
H -4.589 2.196 -0.739
H -0.733 0.143 2.485
H 2.474 -1.909 -0.996
H 3.850 0.373 1.748
C -1.109 0.117 0.355
C 1.956 -0.218 2.531
H 4.382 -1.760 0.624
H -1.107 -3.022 -2.151
H -1.390 -0.709 -2.201
C -3.181 1.546 0.772
H -1.501 2.047 -0.481
H -0.601 0.756 -4.026
C 3.358 -1.576 0.951
H 3.941 -0.921 2.935
H 1.469 -1.083 2.979
C 0.454 0.570 -3.832
H 2.975 -2.527 1.334
N -0.725 -2.481 -1.386
H 0.389 0.684 -1.066
H 0.684 -1.723 0.751
C -4.124 2.578 0.170
S 0.700 -1.114 -3.243
H 1.005 0.661 -4.765
C 1.094 -0.826 0.272
H 0.837 1.303 -3.125
F 1.766 1.372 0.810
H -3.588 3.492 -0.090
O -1.832 -1.045 0.764
H -3.732 0.648 1.053
C 2.495 -1.133 -0.231
H -4.919 2.844 0.865
C -0.454 -1.120 -1.817
H -1.703 -1.739 0.098
Br 1.985 1.121 3.952
H -2.533 0.768 -1.114
H -2.741 1.943 1.689
C 0.014 -0.255 -0.652

Vibrational wavenumbers, cm⁻¹: 24, 40, 50, 62, 76, 90, 101, 111, 126, 142, 162, 178, 205, 237, 247, 259, 271, 279, 284, 300, 310, 316, 329, 364, 378, 394, 417, 454, 501, 542, 559, 620, 649, 675, 690, 730, 738, 753, 769, 792, 826, 860, 872, 881, 895, 901, 924, 936, 957, 976, 978, 982, 987, 1027, 1051, 1060, 1070, 1079, 1097, 1113, 1121, 1141, 1152, 1168, 1183, 1192, 1203, 1212, 1225, 1258, 1264, 1275, 1284, 1293, 1304, 1315, 1332, 1340, 1353, 1354, 1361, 1371, 1378, 1387, 1393, 1402, 1408, 1416, 1416, 1459, 1467, 1476, 1481, 1489, 1490, 1492, 1502, 1503, 1508, 1518, 1659, 3005, 3012, 3018, 3032, 3040, 3041, 3046, 3052, 3054, 3061, 3067, 3077, 3084, 3088, 3096, 3098, 3110, 3114, 3116, 3128, 3134, 3145, 3496, 3582, 3616
Zero-point energy: 239.5 kcal/mol
Entropy at 298.15 K (vibrations below 60 cm^-1 counted as 60): 631.2 J/(mol K)
Rotational constants (GHz): 0.341, 0.191, 0.141

CCC[C@]1([Si](C)(C)CO)CCCS[C@@H](S(=O)(=O)Nc2cc[nH]c2)C1, C16H30N2O3S2Si

54
CCC[C@]1([Si](C)(C)CO)CCCS[C@@H](S(=O)(=O)Nc2cc[nH]c2)C1 C16H30N2O3S2Si
C -1.664 1.824 3.114
H 4.776 -2.591 -0.104
H -4.876 -1.209 0.880
H -2.206 -2.122 0.654
C -0.417 -1.099 1.384
H 2.743 -3.381 -1.731
O 0.999 1.051 -2.813
S -0.661 -2.609 -1.798
C 0.559 1.087 0.782
H -3.193 -0.956 2.537
H 0.182 2.525 -0.783
H 0.841 1.113 1.841
C -3.563 -0.153 1.889
H -4.338 0.381 2.452
H 0.877 -1.009 -0.944
H -2.292 3.124 0.018
H 1.915 4.163 -0.064
H 5.221 -0.185 -0.627
N 1.863 -1.186 -3.448
C -0.719 0.230 0.642
C 1.924 3.136 0.297
H -0.936 2.624 2.978
C 2.887 -1.274 -2.472
S 0.540 -0.275 -3.085
H 3.755 0.774 -2.438
C -0.043 -0.932 -1.529
H -1.072 0.961 -1.358
H 1.380 0.560 0.277
H -0.936 -4.200 -0.133
H -1.281 -3.001 1.858
H -3.791 2.881 0.918
O -0.415 -0.532 -4.111
H -2.046 -0.437 -0.959
C 4.232 -2.034 -0.845
C 3.208 -2.411 -1.680
H 2.612 2.566 -0.329
H -1.212 1.073 3.764
N 4.517 -0.721 -1.096
H -2.523 2.244 3.641
C -2.994 2.371 0.374
H -0.560 -0.933 2.457
Si -2.198 1.091 1.476
C 0.534 2.515 0.249
H 0.653 -1.317 1.281
H 2.317 3.140 1.315
O -4.102 -0.685 0.670
C -1.192 -2.362 0.975
H 1.570 -2.078 -3.824
H 0.564 -3.315 0.140
H -3.445 1.888 -0.493
C -1.053 -0.001 -0.844
H -0.157 3.127 0.832
C -0.497 -3.203 -0.096
C 3.711 -0.242 -2.093

Vibrational wavenumbers, cm⁻¹: 19, 26, 44, 48, 53, 62, 89, 99, 112, 117, 127, 131, 133, 141, 146, 158, 175, 183, 200, 203, 216, 226, 235, 248, 271, 285, 292, 297, 311, 331, 337, 357, 361, 370, 385, 414, 450, 465, 490, 532, 535, 545, 597, 636, 640, 650, 668, 670, 682, 698, 704, 732, 749, 758, 772, 778, 793, 802, 810, 821, 851, 856, 860, 868, 872, 895, 900, 915, 935, 956, 986, 992, 1038, 1044, 1044, 1062, 1067, 1079, 1086, 1107, 1122, 1141, 1162, 1175, 1187, 1192, 1201, 1210, 1239, 1246, 1249, 1270, 1279, 1288, 1293, 1305, 1306, 1318, 1327, 1334, 1350, 1360, 1365, 1380, 1387, 1394, 1406, 1409, 1411, 1460, 1462, 1466, 1468, 1469, 1472, 1480, 1485, 1487, 1491, 1497, 1504, 1506, 1507, 1514, 1533, 1622, 2977, 2982, 2985, 3019, 3023, 3023, 3027, 3028, 3030, 3032, 3036, 3042, 3054, 3061, 3086, 3090, 3100, 3103, 3105, 3108, 3110, 3114, 3116, 3132, 3248, 3276, 3285, 3565, 3693, 3839
Zero-point energy: 285.4 kcal/mol
Entropy at 298.15 K (vibrations below 60 cm^-1 counted as 60): 754.1 J/(mol K)
Rotational constants (GHz): 0.282, 0.150, 0.134